Calculated positions (bohr), relaxed molecules. Atoms in no particular order

atom	x (bohr)	y (bohr)	z (bohr)
O1	-1.698	-2.382	1.107
H2	2.983	2.763	-2.403
C3	2.492	-1.951	-0.227
Cl4	3.109	-2.667	4.778
H5	1.672	-5.486	1.669
C6	-0.662	1.549	-0.922
C7	1.040	3.320	-2.133
H8	-5.177	-1.021	-0.077
H9	-4.030	0.239	2.829
C10	0.244	5.593	-2.918
C11	-4.144	-1.451	1.653
C12	3.085	-4.003	1.684
H13	1.520	6.909	-3.813
H14	4.956	-4.735	1.292
H15	-5.099	-2.946	2.676
C16	-0.068	-0.782	-0.072
H17	-1.704	6.174	-2.689
H18	-2.579	2.212	-0.661
O19	4.062	-1.332	-1.773

Bonds of each atom but hydrogen, with their lengths:
O1: C11 2.674, C16 2.570
C3: C12 2.866, C16 2.819, O19 2.289
Cl4: C12 3.370
C6: C7 2.739, C16 2.551, H18 2.045
C7: H2 2.039, C6 2.739, C10 2.533
C10: C7 2.533, H13 2.040, H17 2.046
C11: O1 2.674, H8 2.060, H9 2.062, H15 2.048
C12: C3 2.866, Cl4 3.370, H5 2.048, H14 2.047
C16: O1 2.570, C3 2.819, C6 2.551
O19: C3 2.289

Double bonds: C3=O19, C6=C16, C7=C10

SMILES: C=C/C=C(/OC)C(=O)CCl

Atoms in the order of the SMILES: C10, C7, C6, C16, O1, C11, C3, O19, C12, Cl4

atom	x (bohr)	y (bohr)	z (bohr)
H1	-1.207	-3.616	-3.062
C2	-0.900	-0.380	0.656
C3	2.864	1.309	1.375
H4	-2.816	-0.855	-4.081
H5	9.005	2.315	-0.563
C6	7.087	1.627	-0.605
C7	-5.437	-0.556	0.524
H8	-5.615	-0.399	2.565
H9	6.080	3.285	2.862
N10	-3.025	-1.677	-0.156
N11	1.476	1.897	3.384
N12	-0.813	0.854	2.904
H13	-5.710	1.318	-0.317
H14	-6.940	-1.800	-0.123
H15	2.081	-0.809	-2.216
C16	5.477	2.156	1.267
H17	-4.535	-3.605	-3.214
H18	-2.179	1.020	4.200
C19	-2.885	-2.464	-2.777
H20	6.528	0.493	-2.211
C21	1.462	-0.109	-0.414

Bonds of each atom but hydrogen, with their lengths:
C2: N10 2.619, N12 2.566, C21 2.607
C3: N11 2.512, C16 2.749, C21 2.679
C6: H5 2.038, C16 2.525, H20 2.044
C7: H8 2.055, N10 2.745, H13 2.072, H14 2.056
N10: C2 2.619, C7 2.745, C19 2.740
N11: C3 2.512, N12 2.561
N12: C2 2.566, N11 2.561, H18 1.890
C16: C3 2.749, C6 2.525, H9 2.045
C19: H1 2.055, H4 2.072, N10 2.740, H17 2.053
C21: C2 2.607, C3 2.679, H15 2.030

Double bond: C6=C16
Aromatic bonds: C2:N12, C2:C21, C3:N11, C3:C21, N11:N12

SMILES: C=Cc1cc(N(C)C)[nH]n1

Atoms in the order of the SMILES: C6, C16, C3, C21, C2, N10, C19, C7, N12, N11

atom	x (bohr)	y (bohr)	z (bohr)
H1	0.350	-0.247	-3.262
O2	-2.779	6.904	-4.467
H3	-1.811	8.385	-4.060
O4	-2.472	2.149	-5.044
H5	-2.424	2.146	2.280
P6	-1.411	4.364	-3.795
H7	-2.218	-1.378	4.519
H8	4.039	-3.495	-0.256
C9	3.327	-3.293	1.660
H10	-3.216	0.689	-0.639
H11	2.102	1.564	1.395
C12	-1.785	1.776	0.365
C13	-0.234	-1.910	4.397
H14	-3.069	-3.404	0.314
H15	3.335	-5.143	2.565
H16	4.616	-2.066	2.704
H17	-0.543	-4.246	-1.707
H18	0.883	-0.488	5.390
H19	2.470	3.631	-3.851
O20	1.429	5.037	-4.403
C21	-1.105	-4.025	0.263
H22	-1.017	-5.886	1.143
C23	0.737	0.398	0.376
O24	1.709	0.242	-2.139
H25	-0.010	-3.696	5.400
O26	-1.554	4.207	-0.808
C27	0.650	-2.210	1.663

Bonds of each atom but hydrogen, with their lengths:
O2: H3 1.815, P6 2.962
O4: P6 2.755
P6: O2 2.962, O4 2.755, O20 2.981, O26 2.995
C9: H8 2.054, H15 2.060, H16 2.063, C27 2.888
C12: H5 2.052, H10 2.058, C23 2.874, O26 2.709
C13: H7 2.058, H18 2.063, H25 2.061, C27 2.889
O20: P6 2.981, H19 1.834
C21: H14 2.060, H17 2.060, H22 2.060, C27 2.887
C23: H11 2.064, C12 2.874, O24 2.701, C27 2.910
O24: H1 1.830, C23 2.701
O26: P6 2.995, C12 2.709
C27: C9 2.888, C13 2.889, C21 2.887, C23 2.910

Double bond: O4=P6

SMILES: CC(C)(C)[C@@H](O)COP(=O)(O)O

Atoms in the order of the SMILES: C13, C27, C9, C21, C23, O24, C12, O26, P6, O4, O2, O20

atom	x (bohr)	y (bohr)	z (bohr)
H1	-3.417	1.656	2.191
C2	-0.329	-1.288	-1.450
Cl3	2.561	-2.312	-5.717
O4	3.136	0.987	-2.171
C5	1.658	-0.888	-3.005
C6	-1.514	1.105	2.726
H7	-1.800	-2.674	-1.621
H8	-0.637	2.589	3.835
N9	2.094	1.902	0.070
C10	0.058	0.553	0.466
Cl11	-1.807	-1.630	4.676

Bonds of each atom but hydrogen, with their lengths:
C2: C5 2.555, H7 2.028, C10 2.685
Cl3: C5 3.193
O4: C5 2.529, N9 2.635
C5: C2 2.555, Cl3 3.193, O4 2.529
C6: H1 2.052, H8 2.050, C10 2.808, Cl11 3.372
N9: O4 2.635, C10 2.474
C10: C2 2.685, C6 2.808, N9 2.474
Cl11: C6 3.372

Aromatic bonds: C2:C5, C2:C10, O4:C5, O4:N9, N9:C10

SMILES: ClCc1cc(Cl)on1

Atoms in the order of the SMILES: Cl11, C6, C10, C2, C5, Cl3, O4, N9

atom	x (bohr)	y (bohr)	z (bohr)
H1	-3.613	-0.274	7.368
C2	2.148	0.695	-4.611
C3	0.312	0.676	6.795
H4	-3.565	-0.305	-0.185
C5	2.507	0.116	-2.061
H6	3.772	0.953	-5.818
C7	0.307	1.431	4.018
C8	0.490	-0.247	-0.428
H9	0.086	2.332	8.000
C10	-0.297	0.920	-5.546
C11	-1.842	-3.272	5.345
O12	-0.877	1.470	-7.991
C13	0.903	-0.846	2.330
H14	0.352	2.241	-11.494
H15	2.324	0.114	-9.802
H16	-2.931	-4.957	5.759
H17	4.419	-0.061	-1.350
H18	2.365	3.396	-9.068
H19	2.908	-1.306	2.559
C20	1.176	1.821	-9.664
H21	-1.534	-2.083	9.180
H22	-0.713	-4.678	1.824
H23	2.139	-0.170	7.259
H24	1.672	2.932	3.648
C25	-2.353	0.565	-3.929
C26	-1.781	-1.233	7.318
C27	-1.955	-0.012	-1.413
C28	-0.620	-3.114	3.144
H29	-1.556	2.168	3.509
H30	-4.238	0.742	-4.695

Bonds of each atom but hydrogen, with their lengths:
C2: C5 2.639, H6 2.040, C10 2.627
C3: C7 2.878, H9 2.060, H23 2.066, C26 2.881
C5: C2 2.639, C8 2.620, H17 2.048
C7: C3 2.878, C13 2.896, H24 2.062, H29 2.067
C8: C5 2.620, C13 2.852, C27 2.646
C10: C2 2.627, O12 2.572, C25 2.640
C11: H16 2.049, C26 2.838, C28 2.522
O12: C10 2.572, C20 2.672
C13: C7 2.896, C8 2.852, H19 2.070, C28 2.851
C20: O12 2.672, H14 2.050, H15 2.062, H18 2.061
C25: C10 2.640, C27 2.612, H30 2.042
C26: H1 2.068, C3 2.881, C11 2.838, H21 2.062
C27: H4 2.046, C8 2.646, C25 2.612
C28: C11 2.522, C13 2.851, H22 2.049

Double bond: C11=C28
Aromatic bonds: C2:C5, C2:C10, C5:C8, C8:C27, C10:C25, C25:C27

SMILES: COc1ccc([C@@H]2C=CCCC2)cc1

Atoms in the order of the SMILES: C20, O12, C10, C2, C5, C8, C13, C28, C11, C26, C3, C7, C27, C25

atom	x (bohr)	y (bohr)	z (bohr)
H1	-6.340	-2.797	-2.895
H2	-1.353	-5.900	-2.941
H3	2.983	5.156	-0.855
C4	1.873	4.210	0.598
H5	-0.800	-1.204	-3.099
C6	-4.681	-2.046	-3.867
C7	-2.402	-2.029	-2.094
H8	5.818	1.039	-0.740
H9	-5.129	-0.146	-4.515
C10	3.902	3.023	4.659
O11	0.043	2.773	-0.755
H12	-4.321	-3.230	-5.512
C13	-1.759	1.716	0.772
H14	2.993	4.608	5.571
H15	-3.279	-5.568	-0.240
H16	-0.056	-4.743	-0.085
C17	4.690	0.378	0.859
H18	3.230	-0.888	0.148
H19	5.132	1.840	5.775
H20	0.947	5.647	1.759
H21	-2.206	2.785	2.464
F22	6.258	-0.994	2.432
C23	-1.723	-4.719	-1.294
H24	-4.410	-1.050	1.456
C25	-2.929	-0.430	0.183
C26	3.520	2.564	2.217

Bonds of each atom but hydrogen, with their lengths:
C4: H3 2.059, O11 2.692, H20 2.066, C26 2.836
C6: H1 2.064, C7 2.888, H9 2.057, H12 2.059
C7: H5 2.063, C6 2.888, C23 2.887, C25 2.832
C10: H14 2.042, H19 2.039, C26 2.514
O11: C4 2.692, C13 2.588
C13: O11 2.588, H21 2.051, C25 2.514
C17: H8 2.065, H18 2.059, F22 2.611, C26 2.827
F22: C17 2.611
C23: H2 2.060, C7 2.887, H15 2.062, H16 2.059
C25: C7 2.832, C13 2.514, H24 2.049
C26: C4 2.836, C10 2.514, C17 2.827

Double bonds: C10=C26, C13=C25

SMILES: C=C(CF)CO/C=C\C(C)C

Atoms in the order of the SMILES: C10, C26, C17, F22, C4, O11, C13, C25, C7, C6, C23